## Geometry, computed (gas phase, Å, at the energy minimum)

### C[S@@](=O)[C@H]1C(=O)OC[C@H]1c1ccncc1, C10H11NO3S

26
C10H11NO3S
H -3.624 1.254 1.802
H 2.353 -0.094 0.583
C -0.869 0.914 -0.130
C -1.542 0.486 -1.273
H -1.163 1.498 1.921
C 1.363 -0.274 0.153
H 1.950 -3.044 0.466
C -2.926 0.364 -1.233
H -3.465 0.032 -2.111
C -1.635 1.192 0.998
C -3.014 1.041 0.934
N -3.668 0.635 -0.157
O 1.710 -1.945 -1.606
H 0.598 2.067 -2.031
H -1.015 0.245 -2.186
O 0.511 -0.603 2.594
H 1.444 -3.334 2.161
O 1.469 0.217 -2.127
C 1.251 1.453 -1.419
H 2.698 -2.114 1.816
C 1.537 -0.815 -1.257
H 0.894 1.774 0.702
C 1.796 -2.596 1.444
C 0.635 1.060 -0.076
H 2.212 1.950 -1.290
S 0.500 -1.365 1.322

Rotational constants (GHz): 0.787, 0.492, 0.377

### C[S@@](=O)[C@@H]1COC(=O)C1, C5H8O3S

17
C5H8O3S
H -1.835 -0.472 -1.070
O 0.389 1.212 -1.856
C -0.384 0.252 -2.429
O -0.646 0.250 -3.592
H 1.024 -1.134 -0.280
H -0.176 1.638 0.083
H 1.580 -0.767 2.221
H -0.816 -1.750 -1.761
S -0.656 -0.787 1.369
C 0.680 -0.184 2.410
O -1.758 0.200 1.467
C 0.153 -0.480 -0.227
H 0.357 -0.323 3.438
H 1.544 1.224 -0.173
C -0.818 -0.739 -1.368
C 0.520 0.987 -0.447
H 0.841 0.874 2.215

Rotational constants (GHz): 3.396, 0.845, 0.772